Distorted molecules: calculated positions (bohr), displacements from the relaxed shape (bohr), forces (hartree/bohr, ±0.00018) and work on the way back, half of force times distance (hartree); atoms in the order of the SMILES, hydrogens last

**CC(=O)OCC(=N)OCCc1ccccc1**

31
positions, displacements, forces, work
C 8.576 4.780 4.223 0.137 -0.091 -0.014 -0.0978 0.0700 0.0104 0.0100
C 6.220 3.148 4.570 0.000 0.000 0.000 0.0177 -0.0036 -0.0021 0.0000
O 6.277 0.880 4.575 0.000 0.000 0.000 -0.0039 -0.0028 0.0005 0.0000
O 4.064 4.503 4.875 0.000 0.000 0.000 0.0069 0.0037 -0.0010 0.0000
C 1.832 3.041 5.200 0.000 0.000 0.000 0.0000 -0.0005 0.0001 0.0000
C 0.654 2.363 2.694 0.000 0.000 0.000 -0.0004 -0.0003 -0.0006 0.0000
N 1.283 3.133 0.519 0.000 0.000 0.000 0.0002 0.0000 0.0005 0.0000
O -1.289 0.789 3.104 0.000 0.000 0.000 0.0008 0.0004 0.0004 0.0000
C -2.647 -0.038 0.908 0.000 0.000 0.000 -0.0002 0.0003 -0.0005 0.0000
C -1.282 -2.196 -0.412 0.000 0.000 0.000 0.0006 -0.0003 0.0004 0.0000
C -2.733 -3.007 -2.714 0.000 0.000 0.000 -0.0006 -0.0004 -0.0004 0.0000
C -4.233 -5.172 -2.691 0.000 0.000 0.000 0.0000 0.0004 -0.0003 0.0000
C -5.635 -5.861 -4.808 0.000 0.000 0.000 0.0001 0.0002 0.0006 0.0000
C -5.560 -4.379 -6.974 0.000 0.000 0.000 0.0005 0.0003 -0.0003 0.0000
C -4.069 -2.212 -7.019 0.000 0.000 0.000 -0.0001 -0.0008 0.0012 0.0000
C -2.668 -1.535 -4.903 0.000 0.000 0.000 0.0000 0.0001 -0.0003 0.0000
H 8.172 6.022 2.554 0.000 0.000 0.000 0.0097 -0.0126 0.0111 0.0000
H 8.579 6.141 5.846 0.000 0.000 0.000 0.0070 -0.0137 -0.0125 0.0000
H 10.145 3.752 4.059 0.000 0.000 0.000 0.0597 -0.0404 -0.0062 0.0000
H 0.525 4.212 6.270 0.000 0.000 0.000 0.0004 0.0001 -0.0001 0.0000
H 2.235 1.320 6.244 0.000 0.000 0.000 0.0001 -0.0001 -0.0001 0.0000
H 2.763 4.344 0.678 0.000 0.000 0.000 -0.0002 -0.0001 -0.0001 0.0000
H -4.476 -0.650 1.615 0.000 0.000 0.000 0.0000 -0.0002 0.0000 0.0000
H -2.896 1.553 -0.373 0.000 0.000 0.000 0.0000 -0.0002 0.0002 0.0000
H -1.079 -3.768 0.904 0.000 0.000 0.000 0.0000 0.0002 -0.0003 0.0000
H 0.600 -1.550 -0.941 0.000 0.000 0.000 -0.0003 -0.0001 0.0000 0.0000
H -4.292 -6.332 -1.007 0.000 0.000 0.000 -0.0001 -0.0001 0.0000 0.0000
H -6.782 -7.551 -4.762 0.000 0.000 0.000 0.0000 -0.0001 0.0000 0.0000
H -6.645 -4.912 -8.620 0.000 0.000 0.000 -0.0002 0.0000 -0.0001 0.0000
H -3.998 -1.056 -8.698 0.000 0.000 0.000 0.0001 0.0004 -0.0007 0.0000
H -1.502 0.146 -4.939 0.000 0.000 0.000 0.0000 0.0000 0.0000 0.0000

Sum of the work: 0.0100 hartree. Energy above the relaxed shape: 0.0093 hartree

**FC(F)(F)[C@@H]1CO1**

10
positions, displacements, forces, work
F 2.202 -0.411 -3.301 0.000 0.000 0.000 -0.0037 0.0032 -0.0225 0.0000
C 1.530 -1.324 -1.042 0.000 0.000 0.000 -0.1283 -0.0329 -0.1017 0.0000
F 3.119 -0.809 0.406 -0.218 -0.069 -0.197 0.1528 0.0503 0.1416 0.0323
F 1.444 -3.836 -1.233 0.000 0.000 0.000 -0.0091 -0.0192 -0.0093 0.0000
C -0.999 -0.270 -0.296 0.000 0.000 0.000 -0.0118 -0.0023 -0.0100 0.0000
C -1.157 1.923 1.363 0.000 0.000 0.000 -0.0001 -0.0001 -0.0010 0.0000
O -1.654 -0.576 2.273 0.000 0.000 0.000 0.0014 -0.0006 0.0010 0.0000
H -2.472 -0.660 -1.662 0.000 0.000 0.000 -0.0015 0.0010 0.0013 0.0000
H 0.564 2.763 2.072 0.000 0.000 0.000 -0.0002 0.0005 0.0004 0.0000
H -2.798 3.133 1.224 0.000 0.000 0.000 0.0004 0.0002 0.0003 0.0000

Sum of the work: 0.0323 hartree. Energy above the relaxed shape: 0.0272 hartree